Reaction thermochemistry (calculated, isolated molecules, 298.15 K, ±3 kJ/mol):

reaction	type	ΔH (kJ/mol)	Gibbs energy of reaction (kJ/mol)
CC(=O)CC(O)P(C)C + C → CC(C)=O + CC(O)P(C)C	exchange of groups with methane	22	11
CC(=O)CC(O)P(C)C → CC(=O)CC(=O)P(C)C + [H][H]	loss of hydrogen from the alcohol	73	35
CC(=O)CC(O)P(C)C + NO → CC(CC(O)P(C)C)=NO + O	oxime formation	-39	-29
CC(=O)CC(O)P(C)C + C#N → CP(C)C(O)CC(C)(O)C#N	addition of hydrogen cyanide to the carbonyl group	-43	8
CN(C)c1ccc(C2CC2)[nH]1 + ClCl → CN(C)c1cc(Cl)c(C2CC2)[nH]1 + Cl	chlorination of the aromatic ring	-118	-117
CN(C)c1ccc(C2CC2)[nH]1 + ClCl → CN(CCl)c1ccc(C2CC2)[nH]1 + Cl	chlorination of a saturated carbon	-144	-142
CN(C)c1ccc(C2CC2)[nH]1 + ClCl → CN(C)c1ccc(C2CC2Cl)[nH]1 + Cl	chlorination of a saturated carbon	-121	-118
CN(C)c1ccc(C2CC2)[nH]1 + O[N+](=O)[O-] → CN(C)c1[nH]c(C2CC2)cc1[N+](=O)[O-] + O	nitration of the aromatic ring with nitric acid	-133	-126
CSc1cccc(S(=O)(=O)NCN(C)C)c1 + ClCl → CSc1cccc(S(=O)(=O)NCN(C)CCl)c1 + Cl	chlorination of a saturated carbon	-139	-135
CSc1cccc(S(=O)(=O)NCN(C)C)c1 + ClCl → CSc1cc(S(=O)(=O)NCN(C)C)ccc1Cl + Cl	chlorination of the aromatic ring	-110	-108
CSc1cccc(S(=O)(=O)NCN(C)C)c1 + ClCl → CSc1cc(Cl)cc(S(=O)(=O)NCN(C)C)c1 + Cl	chlorination of the aromatic ring	-116	-113
CSc1cccc(S(=O)(=O)NCN(C)C)c1 + OO → CN(C)CNS(=O)(=O)c1cccc(S(C)=O)c1 + O	oxidation of the sulfur atom with hydrogen peroxide	-206	-200